## Geometry of C#C[C@H]1C[C@H](/C=N\c2ccc(OC)cc2C)CC[C@@H]1P(C)C, C19H26NOP, computed (isolated molecules, Å, at the energy minimum)

48
C#C[C@H]1C[C@H](/C=N\c2ccc(OC)cc2C)CC[C@@H]1P(C)C C19H26NOP
H -4.24 -0.90 -2.34
H -0.50 0.52 2.57
H 1.52 2.05 2.91
H 0.55 -0.73 -2.57
H 0.99 1.67 -2.82
O -0.94 3.60 -2.51
C -2.59 0.41 -1.98
H 2.16 2.92 1.51
C 1.52 -2.12 1.55
C 0.83 -3.97 3.34
H -3.14 2.48 -2.01
H 0.50 2.34 1.48
H 3.69 0.60 2.94
H -1.59 -3.60 -1.00
C -0.01 1.34 -2.58
C -1.39 -2.53 -0.95
H -1.09 -2.78 1.09
P 2.11 0.56 1.04
H 1.65 -0.63 3.10
H -0.58 0.06 0.12
H 4.22 -0.50 1.65
C 1.51 2.11 1.82
H -4.01 -0.50 -0.65
C -0.71 -2.09 0.32
H 1.22 -1.68 -0.53
H -0.70 -1.19 2.90
C -0.26 -0.02 -2.43
N -1.77 -1.88 -1.98
C -1.06 2.24 -2.41
C -2.34 1.77 -2.12
C -0.96 -0.67 0.82
C -0.29 -0.48 2.18
C 0.36 4.10 -2.78
H 0.72 3.74 -3.74
H 2.60 -2.22 1.37
C -3.97 -0.10 -1.66
H 0.98 -3.38 -0.12
H -2.04 -0.50 0.92
C 1.15 -3.14 2.53
C 0.80 -2.36 0.21
C 1.23 -0.70 2.10
C -1.52 -0.49 -2.11
H 0.55 -4.71 4.05
C 3.76 0.46 1.86
H 0.26 5.18 -2.81
H 4.41 1.23 1.44
H 1.06 3.81 -2.00
H -4.70 0.70 -1.74

Rotational constants (GHz): 0.354, 0.203, 0.148